**Isomers (computed, gas phase, 298.15 K)**

C11H12F3N (±0.2 kcal/mol):

isomer: enthalpy above the lowest of these (kcal/mol)
- NCC/C=C/c1cccc(C(F)(F)F)c1: 0.0
- NCC/C=C\c1cccc(C(F)(F)F)c1: 1.1

C13H23N3O2S (±0.8 kcal/mol):

- C[C@@H](CNS(=O)(=O)C1CCCCCC1)c1cn[nH]c1: 0.0
- C[C@@H](CCC[C@H]1NCC[C@@H]1CCO)Oc1csnn1: 21.0

C14H20BrClN4O3 (±0.3 kcal/mol):

- CCCO[C@@H](C(=O)O[C@H]1CC[C@@H]1Br)N(CN)c1cncc(Cl)n1: 0.0
- CCCO[C@@H](C(=O)O[C@@H]1CC[C@@H]1Br)N(CN)c1cncc(Cl)n1: 1.0
- CCCO[C@@H](C(=O)O[C@@H]1CC[C@H]1Br)N(CN)c1cncc(Cl)n1: 1.3
- CCCO[C@@H](C(=O)O[C@H]1CC[C@H]1Br)N(CN)c1cncc(Cl)n1: 1.5